Conformers (computed, isolated molecules, atoms numbered as in the SMILES, hydrogens last, from a machine-learned potential, ±0.004 eV)

N=C(CS)OCCC(=O)O:

conformer	shape	energy above the lowest (eV)
1	N1-C2-C3-S4 -7°; C2-C3-S4-H14 -74°; N1-C2-O5-C6 -3°; C2-O5-C6-C7 75°; O5-C6-C7-C8 -133°; hydrogen bond O10-H···N1 1.81 Å	0.000
2	N1-C2-C3-S4 -6°; C2-C3-S4-H14 -72°; N1-C2-O5-C6 2°; C2-O5-C6-C7 176°; O5-C6-C7-C8 -69°	0.015
3	N1-C2-C3-S4 -5°; C2-C3-S4-H14 -74°; N1-C2-O5-C6 5°; C2-O5-C6-C7 76°; O5-C6-C7-C8 51°	0.021
4	N1-C2-C3-S4 -6°; C2-C3-S4-H14 -74°; N1-C2-O5-C6 1°; C2-O5-C6-C7 -79°; O5-C6-C7-C8 -174°	0.021
5	N1-C2-C3-S4 -5°; C2-C3-S4-H14 -73°; N1-C2-O5-C6 -3°; C2-O5-C6-C7 80°; O5-C6-C7-C8 173°	0.023

19
N=C(CS)OCCC(=O)O conformer 1, 0.000 eV
N 1.18 -0.32 -0.40
C 0.60 0.79 -0.61
C 1.23 2.13 -0.87
S 3.03 2.17 -0.69
O -0.73 0.91 -0.64
C -1.49 -0.30 -0.47
C -1.48 -0.79 0.99
C -1.17 -2.27 1.11
O -1.91 -3.05 1.65
O -0.00 -2.66 0.58
H 2.18 -0.20 -0.44
H 0.76 2.87 -0.23
H 1.02 2.42 -1.90
H 3.05 2.13 0.64
H -2.49 -0.04 -0.78
H -1.09 -1.05 -1.15
H -0.71 -0.24 1.53
H -2.44 -0.61 1.47
H 0.47 -1.88 0.21

19
N=C(CS)OCCC(=O)O conformer 2, 0.015 eV
N 0.40 -2.24 -0.65
C -0.45 -1.45 -0.15
C -1.95 -1.60 -0.03
S -2.64 -3.06 -0.83
O -0.10 -0.26 0.39
C 1.30 0.05 0.31
C 1.45 1.44 0.88
C 0.83 2.48 -0.01
O 0.64 2.37 -1.19
O 0.53 3.60 0.68
H -0.08 -3.07 -0.99
H -2.43 -0.70 -0.39
H -2.20 -1.70 1.03
H -2.48 -2.62 -2.09
H 1.62 0.01 -0.73
H 1.86 -0.68 0.88
H 1.02 1.51 1.88
H 2.51 1.68 0.97
H 0.18 4.23 0.03

19
N=C(CS)OCCC(=O)O conformer 3, 0.021 eV
N -1.12 -1.43 -0.79
C -1.22 -0.48 0.03
C -2.33 0.53 0.18
S -3.61 0.45 -1.07
O -0.28 -0.24 0.97
C 0.91 -1.03 0.90
C 1.81 -0.56 -0.23
C 2.03 0.93 -0.14
O 1.58 1.75 -0.90
O 2.77 1.25 0.94
H -1.94 -1.45 -1.39
H -1.88 1.53 0.22
H -2.82 0.37 1.14
H -2.89 0.99 -2.06
H 1.39 -0.90 1.86
H 0.64 -2.08 0.75
H 2.77 -1.07 -0.15
H 1.36 -0.78 -1.19
H 2.83 2.22 0.95

19
N=C(CS)OCCC(=O)O conformer 4, 0.021 eV
N -0.05 1.28 1.10
C -0.42 0.10 1.37
C -1.35 -0.38 2.46
S -1.88 0.89 3.62
O -0.01 -0.96 0.65
C 0.90 -0.69 -0.42
C 0.16 -0.17 -1.64
C 1.08 -0.02 -2.81
O 2.26 -0.29 -2.81
O 0.45 0.46 -3.89
H -0.48 1.92 1.76
H -2.25 -0.77 2.00
H -0.88 -1.21 2.98
H -0.72 0.99 4.28
H 1.37 -1.65 -0.64
H 1.65 0.02 -0.09
H -0.65 -0.85 -1.92
H -0.29 0.80 -1.42
H 1.11 0.52 -4.59

C(=N/[C@H]1C[C@H]2CSCC[C@@H]2c2nccnc2O1)/c1nnc[nH]1:

conformer	shape	energy above the lowest (eV)
1	C1-N2-C3-C4 175°; N2-C1-C18-N19 -161°; C4 on C5 equatorial; C11 on C10 equatorial	0.000
2	C1-N2-C3-C4 164°; N2-C1-C18-N19 -157°; hydrogen bond N22-H···N15 1.92 Å	0.022
3	C1-N2-C3-C4 -154°; N2-C1-C18-N19 179°; hydrogen bond N22-H···N15 1.93 Å	0.038
4	C1-N2-C3-C4 170°; N2-C1-C18-N19 -161°	0.112

C(=N\[C@H]1C[C@H]2CSCC[C@@H]2c2nccnc2O1)/c1nnc[nH]1:

conformer	shape	energy above the lowest (eV)
1	C1-N2-C3-C4 -133°; N2-C1-C18-N19 -180°; C4 on C5 equatorial; C11 on C10 equatorial	0.000
2	C1-N2-C3-C4 -124°; N2-C1-C18-N19 -180°; C4 on C5 equatorial; C11 on C10 equatorial	0.015
3	C1-N2-C3-C4 107°; N2-C1-C18-N19 176°; C4 on C5 equatorial; C11 on C10 equatorial	0.077

OCCCSSCC(F)F:

conformer	shape	energy above the lowest (eV)
1	H11-O1-C2-C3 179°; O1-C2-C3-C4 56°; C2-C3-C4-S5 64°; C3-C4-S5-S6 -140°; C4-S5-S6-C7 77°	0.000
2	H11-O1-C2-C3 179°; O1-C2-C3-C4 60°; C2-C3-C4-S5 179°; C3-C4-S5-S6 -68°; C4-S5-S6-C7 -85°	0.003
3	H11-O1-C2-C3 -67°; O1-C2-C3-C4 -62°; C2-C3-C4-S5 174°; C3-C4-S5-S6 -68°; C4-S5-S6-C7 -85°	0.019
4	H11-O1-C2-C3 69°; O1-C2-C3-C4 60°; C2-C3-C4-S5 68°; C3-C4-S5-S6 66°; C4-S5-S6-C7 95°	0.023
5	H11-O1-C2-C3 -87°; O1-C2-C3-C4 57°; C2-C3-C4-S5 63°; C3-C4-S5-S6 -87°; C4-S5-S6-C7 -89°	0.029

C[C@]12NCCC[C@H]1[C@H]1CCCC[C@]1(C(F)(F)F)N2:

conformer	shape	energy above the lowest (eV)
1	C12-C13-C14-F15 -64°	0.000
2	C12-C13-C14-F15 47°	0.125
3	C12-C13-C14-F15 69°	0.137
4	C12-C13-C14-F15 67°	0.137
5	C12-C13-C14-F15 39°	0.254

C[C@]12NCCC[C@H]1[C@H]1CCCC[C@@]1(C(F)(F)F)N2:

conformer	shape	energy above the lowest (eV)
1	C12-C13-C14-F15 -60°	0.000
2	C12-C13-C14-F15 -60°	0.072
3	C12-C13-C14-F15 66°	0.195
4	C12-C13-C14-F15 62°	0.231